Calculated positions (Å) and forces (eV/Å, ±0.009), distorted molecules. Atoms in the order of the SMILES, hydrogens last

C=CCC[C@H](Br)N(C)C:

Energy above the relaxed shape: 5.294 eV

23
positions, forces
C 2.919 0.424 1.588 -1.855 -1.741 2.908
C 1.621 0.743 1.933 3.355 -0.433 -2.278
C 0.730 1.616 1.056 -5.345 -3.619 12.237
C -0.525 0.864 0.722 -0.357 3.096 -3.978
C -0.093 -0.193 -0.270 -12.018 3.621 -4.035
Br 0.634 0.840 -1.880 0.666 1.169 -1.243
N -1.110 -1.029 -0.859 0.584 1.790 4.140
C -2.363 -0.370 -1.079 -0.661 -0.389 -4.248
C -0.701 -2.177 -1.691 -0.080 2.677 4.301
H 3.372 0.923 0.841 1.234 1.475 -2.893
H 3.622 -0.345 2.051 -1.462 1.237 0.008
H 1.294 0.343 2.832 -1.222 -0.848 1.335
H 1.285 2.177 0.593 4.934 5.410 -6.524
H 0.376 2.397 1.986 0.495 -1.489 -2.362
H -1.026 0.405 1.515 -0.439 -0.446 1.581
H -1.267 1.746 0.254 1.702 -2.734 0.887
H 0.730 -0.552 -0.193 9.423 -5.242 2.220
H -3.063 -1.225 -1.403 0.201 1.435 1.454
H -2.321 0.147 -2.187 0.041 -0.353 2.371
H -2.661 0.421 -0.331 0.079 -1.585 -0.838
H -1.601 -2.733 -1.691 -0.007 -1.841 0.067
H 0.229 -2.316 -1.111 -0.396 -1.907 -1.153
H -0.564 -1.711 -2.568 1.131 0.721 -3.957

C[S@](=O)/C=C\C=N\[N+](=O)[O-]:

Energy above the relaxed shape: 0.673 eV

16
positions, forces
C -2.648 -0.679 -1.359 1.332 -1.201 0.908
S -1.208 -1.556 -0.564 -0.429 1.348 -0.345
O -1.325 -1.144 0.851 0.160 -0.347 0.291
C 0.033 -0.518 -1.346 0.006 -0.735 -1.040
C 1.010 0.192 -0.743 -0.008 -0.301 -2.941
C 1.252 0.375 0.613 -1.554 -0.626 4.251
N 2.220 1.141 0.992 -0.444 0.430 0.150
N 2.253 1.322 2.447 0.443 -4.796 0.864
O 2.348 2.425 2.874 -0.106 0.504 0.042
O 2.308 0.196 3.106 -0.270 3.483 -1.563
H -2.517 -0.716 -2.409 -0.297 -0.207 -1.057
H -3.488 -1.213 -0.950 -0.430 -0.019 -0.224
H -2.574 0.315 -1.000 -0.087 0.897 0.407
H 0.053 -0.649 -2.473 -0.078 0.300 1.471
H 1.703 0.668 -1.430 0.065 0.075 0.130
H 0.503 -0.155 1.359 1.700 1.196 -1.342